## Molecules in contact, computed (gas phase, best geometry found, against the relaxed molecules far apart, machine-learned potential, ±0.004 eV)

| pair | energy gained on contact (eV) |
| --- | --- |
| CC(=S)Cl with benzonitrile (N#Cc1ccccc1) | 0.230 |
| C[C@@H]1CC1=O with ethylene (C=C) | 0.119 |
| FC(F)Cl with acetaldehyde (CC=O) | 0.197 |
| N=C(N)CO with methyl formate (COC=O) | 0.322 |